Computed bond lengths and angles of OCC[C@H](Br)c1ccccc1 (isolated molecules, atoms numbered as in the SMILES, hydrogens last):

bond	length (Å)
O1-C2	1.423
C2-C3	1.511
C3-C4	1.520
C4-Br5	1.974
C4-C6	1.498
C6:C7	1.392
C7:C8	1.392
C8:C9	1.389
C9:C10	1.393
C10:C11	1.388
C11:C6	1.396

angle	value (degrees)
O1-C2-C3	107.4
C2-C3-C4	113.7
C3-C4-Br5	109.7
C3-C4-C6	113.4
Br5-C4-C6	109.5
C4-C6-C7	119.5
C4-C6-C11	121.4
C7-C6-C11	119.1
C6-C7-C8	120.6
C7-C8-C9	120.0
C8-C9-C10	119.7
C9-C10-C11	120.2
C10-C11-C6	120.4